# Vibrations, calculated (gas phase, harmonic)

## Cc1c(C(=O)NP(C)C)oc(NO)c1O, C8H13N2O4P

Harmonic vibrations (cm^-1): 35, 38, 63, 92, 98, 111, 116, 133, 166, 175, 188, 203, 235, 242, 253, 265, 291, 301, 336, 350, 363, 409, 456, 573, 590, 621, 651, 688, 712, 724, 734, 771, 778, 818, 829, 837, 882, 890, 945, 979, 994, 1035, 1067, 1091, 1199, 1220, 1271, 1311, 1322, 1327, 1343, 1373, 1414, 1456, 1461, 1470, 1477, 1477, 1490, 1491, 1508, 1510, 1626, 1718, 1724, 3028, 3038, 3038, 3085, 3123, 3124, 3148, 3150, 3166, 3529, 3610, 3827, 3848
Zero-point energy: 135.8 kcal/mol
Entropy at 298.15 K (vibrations below 60 cm^-1 counted as 60): 561.8 J/(mol K)
Rotational constants (GHz): 0.956, 0.278, 0.232

## Cc1c(C(=O)O)ccc(C(F)F)c1S, C9H8F2O2S

Harmonic vibrations (cm^-1): 48, 65, 70, 97, 154, 165, 198, 219, 244, 284, 295, 324, 366, 398, 438, 449, 509, 525, 585, 588, 609, 623, 690, 729, 782, 810, 822, 872, 919, 987, 994, 1041, 1057, 1095, 1121, 1151, 1184, 1212, 1242, 1285, 1304, 1377, 1380, 1399, 1422, 1440, 1488, 1491, 1520, 1617, 1640, 1796, 2708, 3040, 3108, 3108, 3181, 3220, 3234, 3777
Zero-point energy: 97.9 kcal/mol
Entropy at 298.15 K (vibrations below 60 cm^-1 counted as 60): 481.2 J/(mol K)
Rotational constants (GHz): 1.052, 0.398, 0.299

## Cc1c(C(=O)[N+](=O)[O-])cc2nnc(Cl)cc2c1Cl, C10H5Cl2N3O3

Harmonic vibrations (cm^-1): 32, 49, 58, 76, 122, 136, 155, 159, 170, 210, 263, 290, 304, 337, 344, 377, 391, 408, 445, 454, 479, 540, 561, 582, 662, 686, 719, 728, 753, 792, 804, 837, 879, 911, 929, 958, 1006, 1053, 1059, 1078, 1142, 1160, 1228, 1280, 1299, 1366, 1372, 1414, 1422, 1441, 1474, 1496, 1513, 1571, 1602, 1621, 1654, 1857, 3052, 3126, 3147, 3213, 3231
Zero-point energy: 89.3 kcal/mol
Entropy at 298.15 K (vibrations below 60 cm^-1 counted as 60): 530.6 J/(mol K)
Rotational constants (GHz): 0.716, 0.193, 0.160

## Cc1c(C(=O)c2cc([C@H](C)O)ccc2C(=O)O)cnnc1CO, C16H16N2O5

Harmonic vibrations (cm^-1): 18, 28, 33, 49, 61, 73, 98, 111, 122, 134, 143, 160, 179, 200, 229, 241, 257, 261, 270, 296, 328, 333, 353, 361, 409, 423, 441, 477, 503, 513, 526, 532, 552, 570, 604, 638, 656, 666, 706, 718, 731, 753, 795, 797, 820, 865, 878, 878, 921, 935, 947, 998, 1004, 1021, 1031, 1062, 1074, 1078, 1097, 1112, 1140, 1143, 1163, 1194, 1206, 1222, 1242, 1258, 1277, 1285, 1295, 1320, 1326, 1330, 1368, 1378, 1396, 1401, 1418, 1422, 1448, 1452, 1477, 1490, 1492, 1500, 1503, 1517, 1534, 1600, 1617, 1618, 1651, 1737, 1783, 3003, 3014, 3034, 3048, 3056, 3128, 3132, 3140, 3154, 3174, 3182, 3200, 3219, 3680, 3772, 3834
Zero-point energy: 190.2 kcal/mol
Entropy at 298.15 K (vibrations below 60 cm^-1 counted as 60): 644.4 J/(mol K)
Rotational constants (GHz): 0.507, 0.139, 0.129

## Cc1c(C(C)(C)[C@H](N)C(=O)OCC(F)(F)F)ccn1B(O)O, C12H18BF3N2O4

Harmonic vibrations (cm^-1): 18, 26, 28, 46, 49, 74, 82, 96, 122, 144, 164, 207, 215, 226, 239, 252, 261, 279, 283, 300, 312, 323, 332, 354, 362, 368, 395, 403, 419, 435, 483, 502, 536, 540, 544, 560, 612, 617, 653, 684, 693, 697, 702, 726, 755, 767, 842, 856, 884, 894, 923, 944, 959, 981, 992, 1003, 1026, 1032, 1056, 1061, 1076, 1105, 1111, 1141, 1168, 1178, 1201, 1210, 1213, 1226, 1265, 1277, 1310, 1316, 1322, 1336, 1341, 1395, 1404, 1410, 1425, 1434, 1456, 1458, 1475, 1493, 1496, 1499, 1513, 1515, 1522, 1528, 1544, 1616, 1665, 1791, 3013, 3041, 3049, 3072, 3083, 3097, 3118, 3124, 3128, 3139, 3145, 3171, 3258, 3285, 3508, 3595, 3880, 3907
Zero-point energy: 197.8 kcal/mol
Entropy at 298.15 K (vibrations below 60 cm^-1 counted as 60): 651.1 J/(mol K)
Rotational constants (GHz): 0.351, 0.211, 0.164

## Cc1c(C(C)C)cc2oncc2c1C, C12H15NO

Harmonic vibrations (cm^-1): 56, 81, 115, 144, 165, 182, 189, 234, 250, 269, 281, 310, 337, 362, 392, 430, 456, 510, 548, 562, 619, 629, 699, 765, 776, 807, 872, 883, 893, 901, 935, 941, 975, 977, 1037, 1052, 1064, 1078, 1103, 1131, 1145, 1203, 1216, 1222, 1295, 1322, 1342, 1365, 1392, 1402, 1417, 1419, 1425, 1455, 1481, 1490, 1492, 1496, 1501, 1512, 1513, 1521, 1522, 1545, 1651, 1664, 3031, 3037, 3041, 3042, 3062, 3102, 3106, 3106, 3113, 3115, 3120, 3132, 3151, 3222, 3247
Zero-point energy: 153.9 kcal/mol
Entropy at 298.15 K (vibrations below 60 cm^-1 counted as 60): 472.9 J/(mol K)
Rotational constants (GHz): 1.084, 0.546, 0.390